## Calculated bonds broken and formed (gas phase, 298.15 K, bond dissociation enthalpies in kJ/mol, from a machine-learned potential, ±3 kJ/mol)

FC(F)(F)c1ccc([SiH2]OCC2CCC2)cc1 + ClCl -> FC(F)(F)c1ccc([SiH2]OC(Cl)C2CCC2)cc1 + Cl
Broken: C-H in FC(F)(F)c1ccc([SiH2]OCC2CCC2)cc1 396.5, Cl-Cl in ClCl 242.0
Formed: C-Cl in FC(F)(F)c1ccc([SiH2]OC(Cl)C2CCC2)cc1 351.6, H-Cl in Cl 431.1
ΔH = 638.5 - 782.7 = -144.2 kJ/mol